Proton affinities (computed, gas phase, 298.15 K, machine-learned potential, ±2 kJ/mol)

**O=C1NC(=O)C(c2ccc(Cl)cc2)N1**

| ion formed | atom | proton affinity (kJ/mol) |
| --- | --- | --- |
| O=C1NC(=[OH+])NC1c1ccc(Cl)cc1 | O | 833.2 |
| O=C1NC(=[OH+])C(c2ccc(Cl)cc2)N1 | O | 827.1 |

**O=C1NC(=O)C(c2ccc([N+](=O)[O-])cc2)N1**

| ion formed | atom | proton affinity (kJ/mol) |
| --- | --- | --- |
| O=C1NC(=[OH+])NC1c1ccc([N+](=O)[O-])cc1 | O | 814.4 |
| O=C1NC(=[OH+])C(c2ccc([N+](=O)[O-])cc2)N1 | O | 804.5 |

**O=C1NC(=O)C(c2ccco2)N1**

| ion formed | atom | proton affinity (kJ/mol) |
| --- | --- | --- |
| O=C1NC(=[OH+])NC1c1ccco1 | O | 841.7 |
| O=C1NC(=[OH+])C(c2ccco2)N1 | O | 831.5 |

**O=C1NC(=O)C(c2cccs2)N1**

| ion formed | atom | proton affinity (kJ/mol) |
| --- | --- | --- |
| O=C1NC(=[OH+])NC1c1cccs1 | O | 839.4 |
| O=C1NC(=[OH+])C(c2cccs2)N1 | O | 832.9 |